## Geometry and vibrations of C=C(C)C(=O)C(=O)[Si](C)(C)C, C8H14O2Si (computed, isolated molecules, Å, at the energy minimum)

25
C=C(C)C(=O)C(=O)[Si](C)(C)C
O -0.908 0.451 -1.802
Si -1.178 -1.143 0.455
C -2.007 -2.335 -0.709
H 3.067 2.228 0.689
H -0.185 -2.796 1.988
H -2.732 -1.816 -1.336
H 0.674 -1.255 2.085
C 0.202 -1.960 1.403
H 2.028 3.550 0.213
C 1.893 1.425 -2.195
O 0.567 1.303 1.102
H -1.926 0.378 2.247
H 1.232 0.739 -2.699
C 2.608 2.712 -0.171
C 0.650 1.129 -0.104
H -2.529 -3.118 -0.156
H 2.704 1.858 -2.765
C -2.417 -0.340 1.591
H -3.187 0.182 1.022
C -0.443 0.227 -0.698
H -1.281 -2.814 -1.367
H -2.910 -1.094 2.208
H 0.968 -2.355 0.733
C 1.723 1.753 -0.907
H 3.387 3.091 -0.828

Vibrational wavenumbers, cm⁻¹: 27, 38, 55, 108, 125, 135, 158, 161, 168, 174, 183, 205, 216, 246, 284, 302, 365, 432, 445, 573, 632, 643, 680, 687, 707, 714, 750, 773, 798, 836, 872, 875, 893, 966, 975, 1024, 1072, 1169, 1286, 1289, 1295, 1370, 1418, 1450, 1454, 1460, 1462, 1467, 1469, 1480, 1481, 1498, 1674, 1691, 1695, 3029, 3031, 3033, 3049, 3107, 3112, 3115, 3117, 3124, 3128, 3131, 3140, 3157, 3262
Zero-point energy: 125.7 kcal/mol
Entropy at 298.15 K (vibrations below 60 cm^-1 counted as 60): 514.8 J/(mol K)
Rotational constants (GHz): 1.616, 0.585, 0.517